**Computed isomers (gas phase, 298.15 K, ±1.2 kJ/mol)**

**C7H11BO5**

isomer,ΔH relative to the lowest isomer listed (kJ/mol)
CC(=O)C[C@H]1COC(=O)[C@H]1B(O)O,19.1
CC(=O)C[C@H]1COC(=O)[C@@H]1B(O)O,0.0

**C17H25N3O3**

isomer,ΔH relative to the lowest isomer listed (kJ/mol)
C#C[C@H]1OCCCN1/C=N\[C@@H]1CCC[C@H]2CO[C@H](C(N)=O)C[C@H]21,63.7
C#C[C@H]1OCCCN1/C=N\[C@H]1CCC[C@H]2CO[C@H](C(N)=O)C[C@@H]21,36.0
C#C[C@H]1OCCCN1/C=N/[C@H]1CCC[C@H]2CO[C@@H](C(N)=O)C[C@H]21,30.5
C#C[C@H]1OCCCN1/C=N/[C@@H]1CCC[C@H]2CO[C@H](C(N)=O)C[C@@H]21,0.0